# Vibrations (computed, isolated molecules, harmonic)

## O=C(O[C@@H]1CCNc2ncnnc21)[C@@]12CCCC[C@@H]1NCN2, C14H20N6O2

Harmonic vibrations (cm^-1): 21, 31, 42, 63, 96, 111, 117, 151, 166, 197, 200, 236, 261, 286, 321, 337, 350, 358, 385, 410, 426, 441, 475, 499, 517, 543, 574, 602, 612, 627, 666, 695, 708, 745, 756, 799, 814, 841, 855, 882, 888, 893, 908, 911, 942, 954, 972, 983, 986, 989, 1004, 1051, 1053, 1059, 1061, 1086, 1108, 1111, 1113, 1133, 1152, 1161, 1171, 1185, 1196, 1215, 1234, 1251, 1259, 1265, 1280, 1295, 1299, 1304, 1316, 1356, 1357, 1367, 1369, 1380, 1385, 1390, 1395, 1398, 1401, 1418, 1446, 1453, 1469, 1486, 1487, 1491, 1495, 1505, 1513, 1540, 1556, 1604, 1629, 1778, 2985, 3017, 3025, 3026, 3032, 3044, 3058, 3064, 3072, 3074, 3080, 3093, 3097, 3110, 3124, 3129, 3197, 3535, 3541, 3626
Zero-point energy: 930.7 kJ/mol
Entropy at 298.15 K (vibrations below 60 cm^-1 counted as 60): 574.7 J/(mol K)
Rotational constants (GHz): 0.508, 0.181, 0.175

## O=C(O[C@@H]1CCO[C@](CO)([N+](=O)[O-])[C@@H](C(F)F)O1)c1cccnn1, C12H13F2N3O7

Harmonic vibrations (cm^-1): 22, 33, 38, 45, 60, 79, 96, 110, 121, 149, 156, 170, 193, 198, 218, 239, 268, 280, 316, 320, 343, 370, 376, 390, 400, 410, 445, 467, 493, 498, 534, 546, 581, 633, 682, 717, 722, 737, 753, 771, 777, 845, 854, 864, 882, 904, 931, 958, 978, 983, 997, 1022, 1025, 1032, 1064, 1066, 1096, 1099, 1109, 1116, 1129, 1151, 1170, 1175, 1198, 1213, 1222, 1228, 1259, 1290, 1307, 1326, 1357, 1377, 1382, 1388, 1391, 1403, 1408, 1415, 1423, 1425, 1428, 1444, 1466, 1475, 1497, 1524, 1601, 1618, 1620, 1816, 3048, 3064, 3073, 3117, 3120, 3130, 3133, 3140, 3165, 3198, 3211, 3223, 3861
Zero-point energy: 712.9 kJ/mol
Entropy at 298.15 K (vibrations below 60 cm^-1 counted as 60): 635.2 J/(mol K)
Rotational constants (GHz): 0.442, 0.143, 0.134

## O=C(O[C@@H]1CCO[C@@H]2CCCC[C@@H]2C1)c1cccnc1, C16H21NO3

Harmonic vibrations (cm^-1): 23, 25, 38, 69, 105, 122, 161, 167, 184, 212, 263, 279, 297, 335, 345, 358, 396, 404, 422, 432, 445, 462, 503, 526, 562, 598, 626, 639, 713, 716, 753, 790, 821, 832, 845, 846, 858, 892, 917, 932, 940, 961, 972, 994, 996, 1006, 1010, 1016, 1043, 1045, 1055, 1059, 1083, 1102, 1110, 1126, 1135, 1150, 1154, 1175, 1185, 1217, 1228, 1239, 1254, 1270, 1271, 1286, 1303, 1317, 1324, 1342, 1358, 1360, 1368, 1374, 1381, 1385, 1387, 1397, 1407, 1409, 1422, 1426, 1452, 1470, 1488, 1494, 1500, 1504, 1512, 1515, 1522, 1622, 1641, 1771, 3018, 3021, 3022, 3025, 3032, 3036, 3043, 3052, 3056, 3074, 3078, 3083, 3084, 3092, 3098, 3102, 3106, 3177, 3202, 3204, 3216
Zero-point energy: 928.7 kJ/mol
Entropy at 298.15 K (vibrations below 60 cm^-1 counted as 60): 549.2 J/(mol K)
Rotational constants (GHz): 0.690, 0.162, 0.154